# Computed electron affinities of radicals (gas phase, 298.15 K, ±0.6 kcal/mol)

radical                        anion                           electron affinity (kcal/mol)
O=C(O)[C]1CC(Cc2ccccc2)CO1     O=C(O)[C-]1CC(Cc2ccccc2)CO1     27.8
COC(=O)[CH]NC(=O)c1cccc(Br)c1  COC(=O)[CH-]NC(=O)c1cccc(Br)c1  45.0
[CH2]C(=O)OCCC(C)C(F)(F)F      [CH2-]C(=O)OCCC(C)C(F)(F)F      49.0
CC(C)C1[CH]C(=O)N(C(N)=O)C1    CC(C)C1[CH-]C(=O)N(C(N)=O)C1    50.5
CC(C)C([O])C=CC=O              CC(C)C([O-])C=CC=O              61.7
CC(C)C1CC(=O)N(C([NH])=O)C1    CC(C)C1CC(=O)N(C([NH-])=O)C1    69.0
Clc1ccc(C2=N[N]C=C2)cc1        Clc1ccc(-c2cc[n-]n2)cc1         71.9
COC(=O)C[N]C(=O)c1cccc(Br)c1   COC(=O)C[N-]C(=O)c1cccc(Br)c1   78.1
[O]C(=O)C1CC(Cc2ccccc2)CO1     O=C([O-])C1CC(Cc2ccccc2)CO1     83.1
[O]P(=O)(O)Oc1cccc(CO)c1       O=P([O-])(O)Oc1cccc(CO)c1       109.5